Geometry and vibrations (computed, isolated molecules, Å, at the energy minimum):

CC(=O)O[C@H](CC#N)Cc1ccc([N+](=O)[O-])cc1, C12H12N2O4:

30
C12H12N2O4
H -0.614 -0.027 1.654
C -0.547 2.965 -1.262
H -1.453 -0.900 -0.446
C -0.480 2.589 -2.595
H 1.098 -0.373 -2.330
C -0.088 -1.987 3.122
H 1.619 -2.379 4.332
C 0.641 0.562 -2.033
C 0.590 0.906 -0.682
H -1.012 3.900 -0.993
C -0.901 -1.568 0.217
H 0.142 1.155 -4.051
C 1.129 -0.026 0.368
H 1.721 0.527 1.099
C -0.148 -2.516 -0.602
O -1.597 4.505 -3.220
N -1.052 3.483 -3.610
H -0.042 2.394 0.734
C -0.005 2.114 -0.310
O -1.238 -1.662 3.267
N 0.477 -3.237 -1.255
C 0.013 -0.739 1.119
H 1.779 -0.774 -0.085
H -1.624 -2.103 0.829
H 0.098 -3.117 4.904
C 0.698 -2.874 4.035
O 0.667 -1.586 2.073
O -0.948 3.150 -4.781
C 0.108 1.403 -3.002
H 0.969 -3.784 3.503

Frequencies (harmonic, cm-1): 27, 36, 40, 50, 56, 62, 88, 108, 132, 151, 196, 223, 257, 296, 356, 367, 379, 398, 419, 421, 462, 528, 530, 604, 640, 650, 659, 670, 710, 764, 817, 830, 856, 870, 879, 891, 924, 962, 988, 1001, 1009, 1032, 1036, 1075, 1084, 1117, 1134, 1141, 1190, 1200, 1234, 1260, 1274, 1320, 1333, 1342, 1351, 1386, 1393, 1398, 1418, 1449, 1474, 1480, 1487, 1500, 1536, 1587, 1651, 1655, 1801, 2299, 3060, 3068, 3074, 3087, 3115, 3130, 3143, 3180, 3185, 3189, 3234, 3235
Zero-point energy: 143.9 kcal/mol
Entropy at 298.15 K (vibrations below 60 cm^-1 counted as 60): 566.6 J/(mol K)
Rotational constants (GHz): 1.014, 0.178, 0.163

CC(=O)O[C@H](CC#N)S(C)(=O)=O, C6H9NO4S:

21
C6H9NO4S
H 2.675 -1.127 2.354
N -2.745 0.100 2.660
H -2.805 0.862 -0.411
H 1.482 0.878 -3.081
C 1.148 -0.248 1.182
O -1.153 1.581 -2.361
O 0.015 -0.627 0.517
C -2.211 0.105 0.099
C -0.731 0.404 -0.097
H -2.443 -0.868 -0.332
C 1.301 0.768 -2.014
C -2.530 0.100 1.524
H 1.536 1.685 -1.482
H -0.446 1.378 0.300
H 1.028 -1.698 2.714
O 1.583 0.869 1.144
H 1.858 -0.076 -1.620
O -0.692 -0.863 -2.399
C 1.721 -1.409 1.926
S -0.425 0.444 -1.879
H 1.834 -2.259 1.257

Frequencies (harmonic, cm-1): 40, 52, 60, 77, 99, 122, 186, 196, 207, 245, 256, 295, 345, 364, 376, 468, 501, 537, 548, 600, 655, 764, 822, 846, 948, 959, 972, 990, 1021, 1072, 1081, 1121, 1188, 1235, 1251, 1281, 1350, 1358, 1375, 1389, 1414, 1451, 1462, 1475, 1479, 1486, 1819, 2304, 3066, 3068, 3078, 3111, 3134, 3144, 3171, 3188, 3188
Zero-point energy: 97.6 kcal/mol
Entropy at 298.15 K (vibrations below 60 cm^-1 counted as 60): 487.1 J/(mol K)
Rotational constants (GHz): 0.999, 0.726, 0.502

CC(=O)O[C@H](CC(=O)O)B(O)O, C5H9BO6:

21
C5H9BO6
C 1.144 2.145 -1.219
H -0.642 2.562 0.803
O -0.590 2.020 1.599
B -0.279 0.734 1.308
H -0.969 0.566 -0.786
C -1.055 -3.309 0.139
C -1.206 -1.819 0.131
H -0.148 0.253 3.171
O -0.069 -1.216 -0.261
C -0.116 0.225 -0.197
O -0.023 -0.149 2.308
H -0.326 -3.585 0.898
O -2.199 -1.210 0.436
C 1.166 0.683 -0.879
H -2.012 -3.766 0.362
H 2.148 3.460 -2.077
H 2.047 0.488 -0.265
H 1.312 0.130 -1.808
O 0.268 2.928 -0.935
O 2.235 2.513 -1.905
H -0.684 -3.654 -0.823

Frequencies (harmonic, cm-1): 32, 52, 70, 78, 98, 115, 153, 184, 236, 253, 292, 341, 442, 461, 523, 534, 570, 610, 640, 657, 671, 699, 707, 763, 881, 948, 978, 1006, 1033, 1071, 1076, 1099, 1132, 1183, 1190, 1283, 1294, 1310, 1356, 1410, 1424, 1435, 1463, 1476, 1481, 1488, 1791, 1799, 3056, 3062, 3067, 3101, 3142, 3182, 3767, 3773, 3857
Zero-point energy: 99.8 kcal/mol
Entropy at 298.15 K (vibrations below 60 cm^-1 counted as 60): 477.1 J/(mol K)
Rotational constants (GHz): 1.531, 0.567, 0.474